**Isomers, computed (gas phase, 298.15 K)**

C9H15ClN2OS2 (±0.011 eV)

isomer: ΔH relative to the lowest isomer listed (eV)
NC[C@]1(C=O)S[C@@H]2CCS[C@H](Cl)C[C@]21N: 0.000
NC[C@]1(C=O)S[C@@H]2CCS[C@H](Cl)C[C@@]21N: 0.031
NC[C@]1(C=O)S[C@H]2CCS[C@@H](Cl)C[C@@]21N: 0.085
NC[C@]1(C=O)S[C@H]2CCS[C@H](Cl)C[C@]21N: 0.150

C5H13NO3S (±0.02 eV)

COCC[C@H](N)S(C)(=O)=O: 0.000
COC[C@H](N)CS(C)(=O)=O: 0.065

C9H12OS (±0.009 eV)

CC#C/C=C/[C@H]1C[C@@H]1[S@@](C)=O: 0.000
CC#C/C=C\[C@H]1C[C@H]1[S@](C)=O: 0.027
CC#C/C=C/[C@H]1C[C@H]1[S@](C)=O: 0.067
CC#C/C=C/[C@H]1C[C@H]1[S@@](C)=O: 0.102